## Reaction energies, calculated (gas phase, 298.15 K, machine-learned potential, ±4 kJ/mol)

reaction,type,ΔH (kJ/mol),Gibbs energy of reaction (kJ/mol)
CS(=O)(=O)c1ccc2ccc(Cl)c([N+](=O)[O-])c2c1 + Cl (hydrogen chloride) -> CS(=O)(=O)c1ccc2cccc([N+](=O)[O-])c2c1 + ClCl (chlorine),reverse of the chlorination of the aromatic ring,103.2,101.7
CS(=O)(=O)c1c(Cl)ccc2ccc(Br)cc12 + Cl (hydrogen chloride) -> CS(=O)(=O)c1cccc2ccc(Br)cc12 + ClCl (chlorine),reverse of the chlorination of the aromatic ring,86.3,83.0
N#Cc1ccc2cccc(S(=O)(=O)CCl)c2c1 + Cl (hydrogen chloride) -> CS(=O)(=O)c1cccc2ccc(C#N)cc12 + ClCl (chlorine),reverse of the chlorination of a saturated carbon,95.6,92.0
CS(=O)(=O)c1cccc2ccc(C=O)cc12 + [H][H] (hydrogen) -> CS(=O)(=O)c1cccc2ccc(CO)cc12,reverse of the loss of hydrogen from the alcohol,-59.3,-24.5
CS(=O)(=O)c1cccc2cc(Cl)c(Cl)cc12 + Cl (hydrogen chloride) -> CS(=O)(=O)c1cccc2ccc(Cl)cc12 + ClCl (chlorine),reverse of the chlorination of the aromatic ring,111.6,108.8
CS(=O)(=O)c1cc(Cl)cc2ccc(S)cc12 + Cl (hydrogen chloride) -> CS(=O)(=O)c1cccc2ccc(S)cc12 + ClCl (chlorine),reverse of the chlorination of the aromatic ring,118.1,116.1